Calculated geometry and vibrations (isolated molecules, Å, at the energy minimum)

C#CCC(=N)c1ccc([N+](=O)[O-])cc1, C10H8N2O2

Vibrational wavenumbers, cm⁻¹: 28, 50, 65, 100, 103, 180, 244, 245, 299, 331, 412, 415, 434, 447, 514, 541, 558, 638, 655, 675, 696, 698, 760, 800, 845, 866, 869, 917, 940, 986, 1006, 1014, 1020, 1034, 1123, 1134, 1196, 1206, 1241, 1304, 1324, 1347, 1385, 1400, 1446, 1469, 1535, 1585, 1648, 1650, 1684, 2184, 3041, 3081, 3208, 3219, 3237, 3237, 3448, 3461
Zero-point energy: 101.8 kcal/mol
Entropy at 298.15 K (vibrations below 60 cm^-1 counted as 60): 464.2 J/(mol K)
Rotational constants (GHz): 2.684, 0.285, 0.258

22
C#CCC(=N)c1ccc([N+](=O)[O-])cc1 C10H8N2O2
H 2.5241 -0.3840 2.2199
C 1.9286 1.7580 2.7668
N -2.5080 -1.3106 -3.1101
C 2.7529 1.9252 3.6291
O -3.3417 -0.4864 -3.4555
C 0.1325 -0.2346 0.0169
N 1.9410 -0.7537 1.4695
C -1.7089 0.3177 -1.4564
C 0.2185 -1.4981 -0.5788
C -0.8372 0.6641 -0.4311
O -2.3783 -2.4214 -3.6021
H 3.4718 2.0934 4.3923
H -2.4621 1.0005 -1.8155
C -0.6422 -1.8581 -1.6008
C 0.9534 1.5037 1.7157
C -1.5931 -0.9386 -2.0228
H 0.9722 -2.1837 -0.2228
H -0.5894 -2.8263 -2.0723
H -0.0558 1.6252 2.1151
H 1.0658 2.2483 0.9247
C 1.0828 0.1134 1.1090
H -0.9270 1.6459 0.0091

C=CS(=O)(=O)CCOC(C)=O, C6H10O4S

Vibrational wavenumbers, cm⁻¹: 55, 72, 88, 109, 112, 154, 186, 246, 251, 299, 330, 402, 432, 464, 474, 534, 597, 628, 648, 690, 773, 833, 903, 980, 982, 1005, 1009, 1030, 1062, 1072, 1116, 1169, 1218, 1262, 1280, 1291, 1349, 1381, 1398, 1421, 1427, 1438, 1481, 1488, 1510, 1657, 1806, 3065, 3066, 3078, 3126, 3137, 3145, 3158, 3182, 3200, 3261
Zero-point energy: 102.3 kcal/mol
Entropy at 298.15 K (vibrations below 60 cm^-1 counted as 60): 454.8 J/(mol K)
Rotational constants (GHz): 1.576, 0.738, 0.671

21
C=CS(=O)(=O)CCOC(C)=O C6H10O4S
H 1.9075 -0.6059 2.3315
C 0.3169 0.6343 1.7526
H -1.6613 -1.5797 0.4790
O 0.8607 -1.6258 -2.6547
H 0.1703 1.0448 -2.5251
H 0.8293 -0.1269 3.6626
H 0.2254 2.6001 -0.6602
C 1.3320 0.2113 2.7640
H -3.2146 -1.5629 -0.5429
H 1.7089 0.7953 -1.6855
O 0.9145 1.2898 0.7292
S 0.3196 -1.0314 -1.4686
H -1.8422 -1.0104 -2.5506
H -0.9287 1.3330 -0.2013
C -1.4288 -1.1532 -1.5617
O 0.7436 -1.4778 -0.1731
H 2.0140 1.0279 2.9859
C -2.1417 -1.4499 -0.4800
O -0.8661 0.4243 1.8117
C 0.6253 0.7192 -1.5895
C 0.1154 1.5439 -0.4233